Bonds broken and formed, calculated (isolated molecules, 298.15 K, bond dissociation enthalpies in kJ/mol, ±3 kJ/mol):

COC(=O)CNS(=O)(=O)c1cccc(S)c1 + water, O → O=C(O)CNS(=O)(=O)c1cccc(S)c1 + methanol, CO: ΔH 26.7 kJ/mol
  broken: C-O in COC(=O)CNS(=O)(=O)c1cccc(S)c1 425.8, O-H in water, O 496.4
  formed: C-O in O=C(O)CNS(=O)(=O)c1cccc(S)c1 457.4, O-H in methanol, CO 438.1